**Reaction enthalpies from bond strengths, calculated (isolated molecules, 298.15 K, bond dissociation enthalpies in kJ/mol, ±2 kJ/mol)**

OCC#CCC1CC1 + water, O → OCC#CCO + cyclopropane, C1CC1
Broken: C-C in OCC#CCC1CC1 365.6, O-H in water, O 496.4
Formed: C-O in OCC#CCO 337.0, C-H in cyclopropane, C1CC1 454.7
ΔH = 862.0 - 791.7 = 70.3 kJ/mol